Electron affinities of radicals (calculated, isolated molecules, 298.15 K, ±1.8 kJ/mol)

| radical | anion | electron affinity (kJ/mol) |
| --- | --- | --- |
| COC[CH]C(=O)Cl | COC[CH-]C(=O)Cl | 266 |